Molecules in contact, computed (isolated molecules, best geometry found, against the relaxed molecules far apart, ±0.004 eV)

{"pair": "CC1=NOCC1 with S", "interaction_energy_ev": -0.191, "closest_contact": "O···H 2.26 Å"}
{"pair": "c1cc[nH]c1 with C1CCCC1", "interaction_energy_ev": -0.141, "closest_contact": "H···H 2.72 Å"}
{"pair": "S=CCCl with C#N", "interaction_energy_ev": -0.154, "closest_contact": "H···N 2.61 Å"}
{"pair": "CC(=O)[C@@H](C)O with CC(N)=O", "interaction_energy_ev": -0.375, "closest_contact": "O···H 2.02 Å"}